Computed tautomers (gas phase, 298.15 K, machine-learned potential, ±2 kJ/mol)

tautomer A: tautomer B | ΔH (A to B) (kJ/mol) | ΔG (A to B) (kJ/mol)
C=CC(OC(C)=N)C(=C)O: C=CC(OC(C)=N)C(C)=O | -41 | -46
C=C(O)C(=CC)OC(C)=N: C=CC(OC(C)=N)C(C)=O | -29 | -31
C=CC(OC(C)=N)=C(C)O: C=CC(OC(C)=N)C(C)=O | -24 | -25
CC=C(OC(C)=N)C(C)=O: C=CC(OC(C)=N)C(C)=O | 16 | 17
C=C(O)Nc1cc2ccccc2[nH]1: CC(=O)Nc1cc2ccccc2[nH]1 | -112 | -113
C=C(O)NC1=Nc2ccccc2C1: CC(=O)Nc1cc2ccccc2[nH]1 | -94 | -98
CC(O)=Nc1cc2ccccc2[nH]1: CC(=O)Nc1cc2ccccc2[nH]1 | -45 | -47
CC(=O)NC1=Nc2ccccc2C1: CC(=O)Nc1cc2ccccc2[nH]1 | -13 | -13
NC(=CC(F)(F)F)C(F)(F)F: N=C(CC(F)(F)F)C(F)(F)F | 3 | 4
N#CCC=C(O)ON=CB(O)O: N#CCCC(=O)ON=CB(O)O | -90 | -87